Relaxed molecules: computed positions (Å); atoms in the order of the SMILES, hydrogens last

COCO[SiH2]CC#N

atom x y z
C1 1.991 -0.686 -1.764
O2 0.739 -1.339 -1.613
C3 0.511 -1.776 -0.314
O4 0.260 -0.708 0.573
Si5 -0.850 0.442 0.193
C6 -1.218 1.279 1.835
C7 -2.161 2.372 1.659
N8 -2.912 3.230 1.461
H9 2.097 -0.454 -2.819
H10 2.804 -1.344 -1.451
H11 2.032 0.236 -1.183
H12 1.377 -2.312 0.081
H13 -0.357 -2.432 -0.365
H14 -2.074 -0.172 -0.351
H15 -0.320 1.449 -0.740
H16 -1.630 0.552 2.535
H17 -0.291 1.663 2.261

NCCOC(=S)CCCl

atom x y z
N1 -1.737 1.483 1.233
C2 -1.240 0.238 1.810
C3 0.266 0.280 1.894
O4 0.826 0.422 0.570
C5 1.036 -0.658 -0.169
S6 0.813 -2.212 0.277
C7 1.506 -0.260 -1.544
C8 0.482 -0.615 -2.605
Cl9 -1.050 0.273 -2.342
H10 -1.464 1.532 0.258
H11 -2.748 1.489 1.245
H12 -1.620 0.148 2.829
H13 -1.541 -0.661 1.265
H14 0.671 -0.618 2.355
H15 0.593 1.175 2.415
H16 2.422 -0.808 -1.769
H17 1.713 0.809 -1.560
H18 0.240 -1.672 -2.571
H19 0.832 -0.340 -3.594

FC(F)CCCC(F)F

atom x y z
F1 -2.460 -0.682 1.592
C2 -2.131 0.588 1.223
F3 -2.495 1.404 2.247
C4 -0.652 0.691 0.982
C5 -0.194 -0.190 -0.170
C6 1.306 -0.062 -0.400
C7 1.782 -0.923 -1.535
F8 3.125 -0.784 -1.694
F9 1.202 -0.526 -2.701
H10 -2.740 0.845 0.358
H11 -0.424 1.738 0.777
H12 -0.148 0.418 1.911
H13 -0.723 0.088 -1.083
H14 -0.448 -1.229 0.044
H15 1.579 0.968 -0.634
H16 1.857 -0.358 0.494
H17 1.568 -1.983 -1.407

C=CC[C@H](O)/C=C/[SiH3]

atom x y z
C1 2.624 -0.765 -1.340
C2 1.364 -1.027 -0.988
C3 0.173 -0.591 -1.782
C4 -0.548 0.588 -1.108
O5 0.300 1.713 -1.020
C6 -1.128 0.182 0.221
C7 -0.886 0.796 1.384
Si8 -1.620 0.219 2.982
H9 3.458 -1.073 -0.725
H10 2.850 -0.249 -2.265
H11 1.172 -1.543 -0.055
H12 -0.533 -1.416 -1.895
H13 0.485 -0.273 -2.777
H14 -1.369 0.894 -1.760
H15 1.148 1.407 -0.680
H16 -1.785 -0.685 0.187
H17 -0.239 1.667 1.355
H18 -2.458 1.266 3.600
H19 -0.560 -0.135 3.949
H20 -2.449 -0.975 2.716

C=CC(C=C)OC(=O)CC(C)=O

atom x y z
C1 1.490 2.776 -1.159
C2 0.193 2.648 -0.886
C3 -0.434 1.491 -0.173
C4 -1.422 0.771 -1.044
C5 -2.681 0.540 -0.678
O6 0.609 0.566 0.199
C7 0.365 -0.189 1.286
O8 -0.607 -0.080 1.988
C9 1.450 -1.217 1.457
C10 1.289 -2.367 0.466
C11 -0.103 -2.901 0.269
O12 2.252 -2.824 -0.103
H13 2.205 2.025 -0.862
H14 1.854 3.644 -1.688
H15 -0.511 3.409 -1.199
H16 -0.934 1.829 0.736
H17 -1.048 0.441 -2.006
H18 -3.046 0.859 0.289
H19 -3.369 0.025 -1.331
H20 2.432 -0.778 1.305
H21 1.369 -1.620 2.465
H22 -0.067 -3.798 -0.339
H23 -0.570 -3.106 1.233
H24 -0.718 -2.145 -0.224

C=CO[C@H](/C=C\NC(C)=O)[Si](C)(C)C

atom x y z
C1 -1.537 1.876 -2.388
C2 -1.931 1.280 -1.265
O3 -1.159 0.877 -0.216
C4 0.248 1.194 -0.280
C5 1.017 0.337 -1.238
C6 0.757 -0.933 -1.572
N7 -0.333 -1.668 -1.119
C8 -0.530 -2.976 -1.479
C9 -1.802 -3.593 -0.953
O10 0.248 -3.585 -2.186
Si11 0.900 1.035 1.504
C12 2.733 1.378 1.465
C13 0.560 -0.696 2.106
C14 0.013 2.289 2.560
H15 -0.506 2.089 -2.616
H16 -2.288 2.139 -3.115
H17 -2.969 1.051 -1.070
H18 0.343 2.242 -0.585
H19 1.903 0.782 -1.670
H20 1.389 -1.486 -2.250
H21 -1.008 -1.201 -0.539
H22 -2.560 -3.545 -1.733
H23 -2.179 -3.083 -0.068
H24 -1.613 -4.637 -0.727
H25 3.146 1.361 2.475
H26 3.263 0.629 0.874
H27 2.946 2.359 1.038
H28 0.972 -0.840 3.106
H29 1.010 -1.439 1.446
H30 -0.513 -0.888 2.158
H31 0.315 2.205 3.605
H32 0.232 3.306 2.230
H33 -1.066 2.144 2.506